Calculated geometry (gas phase, Å, at the energy minimum)

20
C8H9NO2
H 0.6837 1.6793 -1.4927
C -1.8996 1.2900 -1.7365
H 3.4683 -1.8053 2.4086
O 1.6321 -1.4833 1.6699
C 0.8323 -0.7840 0.8288
H -3.8301 1.7999 -1.9953
H -0.8286 -1.9630 1.4712
C -0.5146 -1.1533 0.8291
H 3.1516 -0.1068 1.9939
C 0.3599 0.8891 -0.8309
H -3.5379 0.9470 -0.5407
N -3.2379 1.1831 -1.4677
H -2.4440 -0.8168 0.0022
C -1.4121 -0.4936 0.0105
H 2.3097 0.5370 -0.0275
C 3.0063 -1.1429 1.6850
C -0.9855 0.5418 -0.8271
C 1.2728 0.2410 -0.0069
O -1.4869 1.9389 -2.6796
H 3.4606 -1.2981 0.7056

Structure: COc1ccc(C(N)=O)cc1